Calculated positions (Å), relaxed molecules. Atoms in no particular order

Positions:
C1 0.555 -0.636 -0.043
O2 2.097 -2.131 1.135
C3 1.084 -1.486 1.115
H4 -3.417 -1.080 -1.138
O5 -1.789 -0.278 2.637
H6 0.223 -1.920 2.981
H7 0.226 -1.324 -0.820
C8 -1.606 0.930 -1.638
C9 3.407 1.598 -0.591
O10 1.575 0.130 -0.670
C11 -0.623 0.153 0.533
H12 -1.822 -1.805 -1.168
H13 -0.865 0.393 -2.232
C14 -1.888 0.205 -0.328
C15 2.326 0.888 0.161
H16 2.965 2.220 -1.367
H17 -2.714 -1.688 0.355
H18 4.048 0.865 -1.076
N19 0.130 -1.423 2.110
H20 -2.514 1.011 -2.234
C21 -0.876 -0.500 1.883
H22 3.983 2.205 0.096
H23 -1.224 1.936 -1.461
H24 -0.295 1.170 0.748
O25 2.116 0.959 1.344
C26 -2.488 -1.174 -0.578
H27 -2.614 0.785 0.247

Bonds of each atom but hydrogen, with their lengths:
C1: C3 1.531, H7 1.089, O10 1.421, C11 1.530
O2: C3 1.201
C3: C1 1.531, O2 1.201, N19 1.380
O5: C21 1.205
C8: H13 1.091, C14 1.524, H20 1.089, H23 1.091
C9: C15 1.496, H16 1.088, H18 1.088, H22 1.083
O10: C1 1.421, C15 1.352
C11: C1 1.530, C14 1.531, C21 1.521, H24 1.090
C14: C8 1.524, C11 1.531, C26 1.525, H27 1.093
C15: C9 1.496, O10 1.352, O25 1.204
N19: C3 1.380, H6 1.007, C21 1.384
C21: O5 1.205, C11 1.521, N19 1.384
O25: C15 1.204
C26: H4 1.089, H12 1.091, C14 1.525, H17 1.089

Double bonds: O2=C3, O5=C21, C15=O25

SMILES: CC(=O)O[C@H]1C(=O)NC(=O)[C@@H]1C(C)C

Atoms in the order of the SMILES: C9, C15, O25, O10, C1, C3, O2, N19, C21, O5, C11, C14, C26, C8


Positions:
H1 1.700 -2.447 1.431
C2 2.166 -2.014 0.548
H3 1.342 0.528 0.740
H4 2.933 -1.314 0.878
H5 0.524 -3.147 -1.288
O6 0.374 3.081 0.069
C7 -2.146 2.888 -0.530
H8 -0.488 0.111 2.085
C9 0.521 -0.140 0.454
H10 -1.419 0.130 -0.469
H11 -0.071 0.846 -1.407
C12 -0.467 0.654 -0.410
H13 -1.901 2.970 -1.585
C14 1.119 -1.318 -0.313
O15 -1.153 2.009 1.703
O16 -0.126 -0.643 1.606
C17 0.056 -2.306 -0.778
H18 2.651 -2.812 -0.014
H19 -3.006 2.246 -0.364
H20 -2.322 3.875 -0.106
H21 -0.500 -2.690 0.076
H22 1.617 -0.892 -1.189
H23 -0.653 -1.854 -1.472
S24 -0.754 2.239 0.337

Bonds of each atom but hydrogen, with their lengths:
C2: H1 1.088, H4 1.090, C14 1.524, H18 1.090
O6: S24 1.433
C7: H13 1.086, H19 1.086, H20 1.089, S24 1.764
C9: H3 1.096, C12 1.534, C14 1.528, O16 1.414
C12: C9 1.534, H10 1.088, H11 1.090, S24 1.776
C14: C2 1.524, C9 1.528, C17 1.524, H22 1.094
O15: S24 1.442
O16: H8 0.964, C9 1.414
C17: H5 1.089, C14 1.524, H21 1.089, H23 1.090
S24: O6 1.433, C7 1.764, C12 1.776, O15 1.442

Double bonds: O6=S24, O15=S24

SMILES: CC(C)[C@H](O)CS(C)(=O)=O

Atoms in the order of the SMILES: C2, C14, C17, C9, O16, C12, S24, C7, O15, O6


Positions:
H1 1.195 1.793 -3.035
C2 0.465 0.119 2.475
H3 1.283 -1.479 -1.565
C4 0.821 1.485 -1.006
H5 1.919 1.273 1.413
C6 -1.297 -1.189 3.560
H7 1.022 0.111 3.401
H8 0.191 -2.260 -2.855
C9 0.600 -1.373 -2.395
C10 -0.771 -0.522 2.405
H11 -1.563 0.163 -0.815
H12 1.317 2.421 -0.777
C13 -1.503 -0.502 1.215
H14 -2.469 -0.984 1.174
N15 -1.719 -1.729 4.493
Cl16 -0.800 0.039 -4.178
C17 0.792 1.113 -2.294
C18 -0.989 0.140 0.100
C19 0.257 0.771 0.151
C20 0.965 0.768 1.356
C21 0.279 -0.155 -2.823

Bonds of each atom but hydrogen, with their lengths:
C2: H7 1.081, C10 1.394, C20 1.387
C4: H12 1.084, C17 1.341, C19 1.472
C6: C10 1.434, N15 1.158
C9: H3 1.080, H8 1.080, C21 1.330
C10: C2 1.394, C6 1.434, C13 1.397
C13: C10 1.397, H14 1.080, C18 1.385
N15: C6 1.158
Cl16: C21 1.743
C17: H1 1.083, C4 1.341, C21 1.467
C18: H11 1.080, C13 1.385, C19 1.398
C19: C4 1.472, C18 1.398, C20 1.398
C20: C2 1.387, H5 1.081, C19 1.398
C21: C9 1.330, Cl16 1.743, C17 1.467

Double bonds: C4=C17, C9=C21
Triple bond: C6#N15
Aromatic bonds: C2:C10, C2:C20, C10:C13, C13:C18, C18:C19, C19:C20

SMILES: C=C(Cl)/C=C\c1ccc(C#N)cc1

Atoms in the order of the SMILES: C9, C21, Cl16, C17, C4, C19, C18, C13, C10, C6, N15, C2, C20


Positions:
H1 -0.502 -0.117 -4.836
C2 -0.370 -1.090 2.956
C3 -0.169 1.383 1.708
H4 2.640 -0.378 0.177
H5 1.080 1.388 -0.554
H6 -0.083 2.349 1.229
C7 0.141 0.117 -2.811
Cl8 -1.481 -0.055 5.190
C9 -0.712 1.302 2.986
H10 0.520 -1.880 1.171
C11 0.811 0.342 -0.367
H12 -0.854 -1.498 -3.774
C13 -0.274 -0.045 -1.365
H14 -0.574 -1.083 -1.199
H15 2.381 -0.367 -1.430
H16 -0.449 -2.046 3.454
C17 0.167 -0.993 1.678
H18 -1.049 2.187 3.505
C19 0.271 0.243 1.039
H20 -1.168 0.566 -1.208
C21 -0.823 -0.410 -3.841
O22 1.190 0.638 -3.125
C23 -0.807 0.061 3.598
N24 1.947 -0.564 -0.537
H25 -1.832 -0.047 -3.645

Bonds of each atom but hydrogen, with their lengths:
C2: H16 1.081, C17 1.390, C23 1.389
C3: H6 1.082, C9 1.391, C19 1.393
C7: C13 1.513, C21 1.506, O22 1.213
Cl8: C23 1.733
C9: C3 1.391, H18 1.080, C23 1.387
C11: H5 1.096, C13 1.524, C19 1.509, N24 1.463
C13: C7 1.513, C11 1.524, H14 1.093, H20 1.094
C17: C2 1.390, H10 1.081, C19 1.395
C19: C3 1.393, C11 1.509, C17 1.395
C21: H1 1.086, C7 1.506, H12 1.091, H25 1.090
O22: C7 1.213
C23: C2 1.389, Cl8 1.733, C9 1.387
N24: H4 1.012, C11 1.463, H15 1.012

Double bond: C7=O22
Aromatic bonds: C2:C17, C2:C23, C3:C9, C3:C19, C9:C23, C17:C19

SMILES: CC(=O)C[C@H](N)c1ccc(Cl)cc1

Atoms in the order of the SMILES: C21, C7, O22, C13, C11, N24, C19, C3, C9, C23, Cl8, C2, C17


Positions:
C1 0.928 -0.281 1.461
H2 -2.442 -0.379 1.380
N3 0.379 -0.314 -2.206
C4 1.188 -0.260 0.096
H5 1.948 0.221 -3.583
H6 -0.689 1.533 -2.539
F7 -0.663 0.382 -4.198
H8 2.206 -0.227 -0.267
C9 -0.376 -0.324 1.951
C10 -0.647 -0.366 3.428
H11 -1.607 0.089 3.665
H12 -1.995 -0.362 -1.046
H13 1.757 -0.254 2.157
C14 -1.419 -0.350 1.026
C15 1.334 0.635 -2.799
C16 0.134 -0.284 -0.812
H17 0.126 0.164 3.983
C18 -1.175 -0.334 -0.340
H19 1.799 1.360 -2.144
C20 -0.119 0.743 -3.009
H21 -0.669 -1.393 3.794

Bonds of each atom but hydrogen, with their lengths:
C1: C4 1.390, C9 1.394, H13 1.083
N3: C15 1.471, C16 1.416, C20 1.418
C4: C1 1.390, H8 1.081, C16 1.391
F7: C20 1.356
C9: C1 1.394, C10 1.502, C14 1.394
C10: C9 1.502, H11 1.088, H17 1.089, H21 1.090
C14: H2 1.083, C9 1.394, C18 1.388
C15: N3 1.471, H5 1.078, H19 1.082, C20 1.472
C16: N3 1.416, C4 1.391, C18 1.392
C18: H12 1.082, C14 1.388, C16 1.392
C20: N3 1.418, H6 1.082, F7 1.356, C15 1.472

Aromatic bonds: C1:C4, C1:C9, C4:C16, C9:C14, C14:C18, C16:C18

SMILES: Cc1ccc(N2C[C@H]2F)cc1

Atoms in the order of the SMILES: C10, C9, C14, C18, C16, N3, C15, C20, F7, C4, C1


Positions:
O1 0.156 -0.891 1.369
O2 -0.117 2.510 -4.043
O3 -1.716 2.150 -2.518
C4 0.316 0.529 -1.062
C5 -0.582 1.971 -2.893
C6 1.296 -2.240 2.914
H7 -1.820 -0.273 1.524
H8 1.420 1.156 -2.738
H9 1.173 -2.769 3.851
C10 0.013 -1.561 2.555
C11 -0.880 0.467 -0.252
H12 1.175 -0.011 -0.685
H13 -1.766 0.986 -0.581
H14 -0.855 3.006 -4.421
C15 0.469 1.187 -2.228
H16 2.089 -1.499 2.999
O17 -1.004 -1.577 3.187
H18 1.575 -2.933 2.122
C19 -0.943 -0.210 0.901

Bonds of each atom but hydrogen, with their lengths:
O1: C10 1.370, C19 1.375
O2: C5 1.352, H14 0.966
O3: C5 1.208
C4: C11 1.446, H12 1.082, C15 1.348
C5: O2 1.352, O3 1.208, C15 1.470
C6: H9 1.083, C10 1.495, H16 1.089, H18 1.089
C10: O1 1.370, C6 1.495, O17 1.197
C11: C4 1.446, H13 1.078, C19 1.339
C15: C4 1.348, C5 1.470, H8 1.080
O17: C10 1.197
C19: O1 1.375, H7 1.078, C11 1.339

Double bonds: O3=C5, C4=C15, C10=O17, C11=C19

SMILES: CC(=O)O/C=C\C=C/C(=O)O

Atoms in the order of the SMILES: C6, C10, O17, O1, C19, C11, C4, C15, C5, O3, O2